# Geometry, computed (gas phase, Å, at the energy minimum)

## CC(=O)N[C@H]1C[C@H](S(C)(=O)=O)CC[C@H]1C=O, C10H17NO4S

33
C10H17NO4S
C 3.266 -1.059 1.564
C 1.759 -1.115 1.554
O 1.097 -1.123 2.578
N 1.179 -1.119 0.322
C -0.259 -1.286 0.173
C -1.022 -0.038 0.620
C -0.715 1.143 -0.290
S -1.639 2.595 0.188
C -1.037 2.993 1.801
O -1.257 3.663 -0.693
O -3.023 2.228 0.306
C -1.053 0.828 -1.746
C -0.292 -0.411 -2.206
C -0.583 -1.603 -1.298
C 0.179 -2.842 -1.693
O 1.246 -2.815 -2.262
H 3.630 -1.715 2.350
H 3.576 -0.043 1.805
H 3.708 -1.343 0.612
H 1.767 -1.275 -0.481
H -0.572 -2.115 0.813
H -2.093 -0.244 0.585
H -0.750 0.164 1.654
H 0.336 1.433 -0.207
H 0.034 3.167 1.751
H -1.554 3.909 2.079
H -1.282 2.197 2.498
H -0.811 1.681 -2.377
H -2.130 0.657 -1.825
H -0.570 -0.661 -3.231
H 0.779 -0.208 -2.222
H -1.650 -1.840 -1.333
H -0.265 -3.805 -1.388

Rotational constants (GHz): 0.685, 0.329, 0.256

## CC(=O)N[C@H]1C[C@@H](S(C)(=O)=O)CC[C@@H]1C=O, C10H17NO4S

33
C10H17NO4S
C 0.083 1.531 4.387
C 0.274 1.643 2.898
O 0.592 2.689 2.357
N 0.058 0.504 2.183
C 0.090 0.513 0.736
C 0.579 -0.836 0.226
C 0.649 -0.839 -1.300
S 1.214 -2.464 -1.795
C 1.422 -2.354 -3.546
O 0.159 -3.402 -1.530
O 2.512 -2.665 -1.216
C -0.693 -0.480 -1.926
C -1.187 0.862 -1.394
C -1.280 0.858 0.132
C -1.762 2.199 0.628
O -2.723 2.334 1.345
H -0.019 0.503 4.727
H 0.929 1.999 4.882
H -0.814 2.087 4.655
H -0.306 -0.305 2.655
H 0.801 1.293 0.456
H 1.558 -1.058 0.647
H -0.112 -1.622 0.547
H 1.432 -0.151 -1.632
H 1.853 -3.309 -3.839
H 2.110 -1.546 -3.778
H 0.458 -2.216 -4.026
H -0.611 -0.433 -3.013
H -1.411 -1.266 -1.684
H -0.505 1.658 -1.709
H -2.163 1.089 -1.824
H -2.007 0.112 0.463
H -1.181 3.073 0.287

Rotational constants (GHz): 0.925, 0.251, 0.217

## CC(=O)N[C@H]1CC[C@@H](C(=O)O)[C@H](S(C)(=O)=O)C1, C10H17NO5S

34
C10H17NO5S
C -3.760 1.361 -1.426
C -2.711 1.884 -0.477
O -2.912 2.840 0.250
N -1.517 1.227 -0.494
C -0.461 1.571 0.445
C -0.694 0.950 1.819
C -0.630 -0.567 1.743
C 0.709 -1.074 1.174
C 0.547 -2.561 0.956
O -0.042 -3.045 0.022
O 1.035 -3.281 1.974
C 1.049 -0.380 -0.150
S 2.747 -0.804 -0.572
C 2.853 -0.481 -2.304
O 2.910 -2.216 -0.376
O 3.621 0.109 0.109
C 0.896 1.140 -0.094
H -4.083 2.176 -2.069
H -3.410 0.534 -2.040
H -4.620 1.037 -0.843
H -1.454 0.376 -1.023
H -0.481 2.656 0.537
H 0.069 1.326 2.505
H -1.664 1.271 2.197
H -1.437 -0.936 1.106
H -0.777 -1.009 2.728
H 1.502 -0.896 1.901
H 0.862 -4.208 1.765
H 0.440 -0.833 -0.938
H 3.885 -0.696 -2.575
H 2.628 0.564 -2.498
H 2.176 -1.146 -2.832
H 1.670 1.537 0.563
H 1.054 1.573 -1.083

Rotational constants (GHz): 0.651, 0.275, 0.237

## CC(=O)N[C@H]1CC[C@H](C2CC2)C[C@H]1N, C11H20N2O

34
C11H20N2O
C 1.698 1.807 -4.373
C 1.664 0.797 -3.251
O 2.571 -0.002 -3.075
N 0.568 0.838 -2.458
C 0.437 -0.009 -1.294
C 1.254 0.506 -0.110
C 1.079 -0.398 1.104
C -0.392 -0.531 1.492
C -0.580 -1.434 2.683
C -0.400 -0.880 4.066
C -1.775 -1.244 3.570
C -1.207 -1.025 0.298
C -1.045 -0.144 -0.943
N -1.638 1.194 -0.832
H 2.498 2.517 -4.174
H 1.937 1.288 -5.298
H 0.761 2.347 -4.488
H -0.124 1.561 -2.563
H 0.822 -0.995 -1.563
H 2.299 0.559 -0.414
H 0.937 1.526 0.131
H 1.474 -1.393 0.873
H 1.652 -0.019 1.951
H -0.757 0.463 1.783
H -0.253 -2.456 2.531
H 0.050 -1.508 4.819
H -0.161 0.171 4.149
H -2.252 -2.116 3.991
H -2.446 -0.433 3.324
H -0.878 -2.040 0.052
H -2.264 -1.088 0.566
H -1.541 -0.626 -1.788
H -2.646 1.121 -0.783
H -1.341 1.646 0.023

Rotational constants (GHz): 1.771, 0.314, 0.287

## CC(=O)N[C@H]1CC[C@@H](C2CC2)C[C@@H]1N, C11H20N2O

34
C11H20N2O
C 3.651 -2.550 -0.028
C 2.666 -1.940 0.940
O 2.454 -2.429 2.037
N 2.032 -0.818 0.513
C 1.049 -0.141 1.343
C 0.923 1.317 0.913
C 0.240 1.470 -0.444
C -1.123 0.782 -0.464
C -1.790 0.919 -1.807
C -3.288 0.888 -1.894
C -2.544 2.176 -2.135
C -0.971 -0.686 -0.069
C -0.310 -0.869 1.294
N -1.227 -0.459 2.354
H 3.300 -3.544 -0.297
H 4.607 -2.661 0.477
H 3.785 -1.961 -0.933
H 2.226 -0.473 -0.409
H 1.420 -0.198 2.367
H 1.910 1.781 0.912
H 0.333 1.846 1.666
H 0.859 1.036 -1.238
H 0.130 2.527 -0.691
H -1.769 1.281 0.271
H -1.254 0.455 -2.626
H -3.832 0.790 -0.965
H -3.745 0.402 -2.741
H -2.598 2.934 -1.366
H -2.502 2.555 -3.144
H -0.364 -1.185 -0.830
H -1.945 -1.175 -0.057
H -0.108 -1.929 1.450
H -0.835 -0.687 3.259
H -1.381 0.541 2.344

Rotational constants (GHz): 1.306, 0.357, 0.334